# Reaction enthalpies from bond strengths, computed (gas phase, 298.15 K, bond dissociation enthalpies in kJ/mol, from a machine-learned potential, ±2 kJ/mol)

CC(C)(C)COC(=O)C(N)CN + hydrogen fluoride (F) -> NCF + CC(C)(C)COC(=O)CN; broken C-C in CC(C)(C)COC(=O)C(N)CN 272, F-H in hydrogen fluoride (F) 570; formed C-F in NCF 475, C-H in CC(C)(C)COC(=O)CN 339; ΔH 842 - 814 = 28 kJ/mol